Calculated positions (Å), relaxed positions (Å), forces (kcal/mol/Å, ±0.2) and work on the way back, half of force times distance (kcal/mol), distorted molecules. Atoms in the order of the SMILES, hydrogens last

CC#CC=C=CO:

atom,x (Å),y (Å),z (Å),x0 (Å),y0 (Å),z0 (Å),Fx (kcal/mol/Å),Fy (kcal/mol/Å),Fz (kcal/mol/Å),work (kcal/mol)
C1,-2.092,-2.285,0.786,-2.048,-2.263,0.829,30.9,-9.9,59.4,1.8
C2,-0.931,-1.424,0.775,-0.917,-1.347,0.732,133.6,137.2,-33.2,6.9
C3,0.022,-0.524,0.619,0.011,-0.579,0.642,-143.2,-142.1,31.5,5.1
C4,1.140,0.293,0.657,1.133,0.301,0.563,7.6,92.6,-78.6,4.0
C5,1.153,1.415,-0.200,1.172,1.373,-0.202,3.5,-70.6,70.4,1.4
C6,1.210,2.484,-0.949,1.218,2.444,-0.951,-37.3,-6.2,89.8,-0.1
O7,1.631,2.522,-2.146,1.664,2.499,-2.245,45.7,-5.5,-126.6,7.1
H8,-1.650,-3.239,1.159,-1.722,-3.243,1.170,-22.7,4.3,-12.0,0.7
H9,-2.748,-1.898,1.580,-2.788,-1.886,1.532,-4.1,-7.6,-9.8,0.3
H10,-2.571,-2.357,-0.144,-2.530,-2.381,-0.140,-14.7,-5.8,-26.6,-0.3
H11,2.040,0.039,1.168,1.993,0.055,1.177,7.2,-4.2,12.7,-0.1
H12,0.816,3.442,-0.621,0.894,3.410,-0.595,3.5,-3.2,3.9,0.2
H13,1.931,1.661,-2.518,1.922,1.614,-2.514,-10.2,21.0,19.1,-0.4

Sum of the work: 26.7 kcal/mol. Energy above the relaxed shape: 27.8 kcal/mol

COC[C@@H]1C=C[C@H]([N+](=O)[O-])C=C1:

atom,x (Å),y (Å),z (Å),x0 (Å),y0 (Å),z0 (Å),Fx (kcal/mol/Å),Fy (kcal/mol/Å),Fz (kcal/mol/Å),work (kcal/mol)
C1,-0.047,1.426,-3.305,-0.065,1.444,-3.302,-26.1,16.9,2.3,0.4
O2,-0.113,1.684,-1.919,-0.092,1.661,-1.909,6.6,-2.1,6.2,0.1
C3,-0.683,0.604,-1.229,-0.690,0.581,-1.233,5.4,-34.7,-7.9,0.4
C4,-0.638,0.840,0.281,-0.642,0.869,0.268,-16.4,32.4,-3.4,0.5
C5,0.747,0.964,0.766,0.777,0.945,0.737,45.4,-33.5,22.6,0.7
C6,1.315,0.033,1.616,1.325,0.060,1.566,-4.3,76.8,-50.9,2.3
C7,0.575,-1.080,2.137,0.565,-1.104,2.114,-19.3,-30.7,3.2,0.4
N8,1.136,-2.348,1.496,1.139,-2.379,1.485,14.0,-23.7,20.8,0.3
O9,1.714,-3.158,2.219,1.709,-3.158,2.232,-4.7,12.1,4.8,0.0
O10,0.988,-2.506,0.316,0.996,-2.524,0.285,-7.4,4.7,-30.0,0.4
C11,-0.889,-1.049,1.817,-0.900,-1.059,1.827,11.0,-54.2,56.5,0.5
C12,-1.428,-0.193,1.026,-1.435,-0.164,1.000,-44.1,53.0,-58.4,1.7
H13,-1.070,1.323,-3.692,-1.077,1.320,-3.699,2.0,-3.4,-1.7,0.0
H14,0.367,2.313,-3.763,0.394,2.316,-3.758,7.6,-0.3,-2.5,0.1
H15,0.502,0.535,-3.555,0.521,0.554,-3.550,10.5,-8.3,1.0,0.0
H16,-1.726,0.441,-1.564,-1.732,0.462,-1.556,5.1,2.7,3.8,0.0
H17,-0.119,-0.350,-1.451,-0.157,-0.353,-1.441,-10.3,18.0,3.4,0.2
H18,-1.115,1.845,0.401,-1.112,1.847,0.406,1.9,-14.1,2.3,0.0
H19,1.378,1.763,0.336,1.373,1.761,0.350,-11.4,-11.6,9.3,0.1
H20,2.354,0.145,1.868,2.363,0.147,1.862,5.1,-1.6,4.6,0.0
H21,0.784,-1.264,3.176,0.765,-1.254,3.172,-3.1,0.1,10.1,0.0
H22,-1.520,-1.795,2.322,-1.519,-1.796,2.321,9.9,7.1,-4.8,0.0
H23,-2.522,-0.177,0.803,-2.504,-0.180,0.823,22.8,-5.5,8.6,0.3

Sum of the work: 8.5 kcal/mol. Energy above the relaxed shape: 8.4 kcal/mol